Relaxed molecules: calculated positions (Å); atoms in the order of the SMILES, hydrogens last

N1: at (2.789, -0.058, 4.303)
C2: at (1.840, 1.006, 4.618)
C3: at (0.633, 0.914, 3.703)
C4: at (0.995, 1.194, 2.267)
O5: at (2.072, 1.516, 1.860)
O6: at (-0.115, 1.023, 1.493)
N7: at (0.123, 1.299, 0.119)
C8: at (-0.927, 1.010, -0.539)
C9: at (-0.922, 1.187, -2.022)
C10: at (-1.072, -0.150, -2.709)
C11: at (-2.246, -0.491, -3.375)
C12: at (-2.384, -1.739, -3.977)
C13: at (-1.345, -2.657, -3.917)
C14: at (-0.167, -2.324, -3.252)
C15: at (-0.034, -1.080, -2.651)
H16: at (3.514, -0.097, 5.007)
H17: at (3.246, 0.159, 3.427)
H18: at (2.270, 2.010, 4.541)
H19: at (1.502, 0.870, 5.644)
H20: at (0.193, -0.082, 3.755)
H21: at (-0.139, 1.628, 3.996)
H22: at (-1.807, 0.603, -0.046)
H23: at (-1.747, 1.839, -2.308)
H24: at (0.011, 1.669, -2.308)
H25: at (-3.057, 0.226, -3.427)
H26: at (-3.301, -1.988, -4.491)
H27: at (-1.449, -3.627, -4.382)
H28: at (0.646, -3.035, -3.204)
H29: at (0.879, -0.824, -2.127)

Bonds of each atom but hydrogen, with their lengths:
N1: C2 1.460, H16 1.011, H17 1.012
C2: N1 1.460, C3 1.517, H18 1.095, H19 1.089
C3: C2 1.517, C4 1.507, H20 1.090, H21 1.092
C4: C3 1.507, O5 1.196, O6 1.364
O5: C4 1.196
O6: C4 1.364, N7 1.422
N7: O6 1.422, C8 1.272
C8: N7 1.272, C9 1.494, H22 1.088
C9: C8 1.494, C10 1.511, H23 1.090, H24 1.088
C10: C9 1.511, C11 1.392, C15 1.395
C11: C10 1.392, C12 1.392, H25 1.084
C12: C11 1.392, C13 1.388, H26 1.080
C13: C12 1.388, C14 1.393, H27 1.081
C14: C13 1.393, C15 1.388, H28 1.081
C15: C10 1.395, C14 1.388, H29 1.083

Double bonds: C4=O5, N7=C8
Aromatic bonds: C10:C11, C10:C15, C11:C12, C12:C13, C13:C14, C14:C15

SMILES: NCCC(=O)O/N=C/Cc1ccccc1

---

C1: at (-4.051, -0.040, 0.530)
C2: at (-3.310, -0.278, -0.755)
O3: at (-3.684, -1.077, -1.588)
C4: at (-2.020, 0.495, -0.946)
C5: at (-0.880, -0.290, -0.345)
N6: at (-0.719, -0.163, 1.116)
C7: at (0.316, 0.371, 0.210)
C8: at (1.653, -0.289, 0.142)
C9: at (2.746, 0.126, 1.157)
C10: at (3.785, -0.010, 0.022)
C11: at (2.625, 0.118, -0.990)
H12: at (-4.473, 0.966, 0.516)
H13: at (-4.848, -0.768, 0.647)
H14: at (-3.352, -0.080, 1.366)
H15: at (-1.855, 0.633, -2.013)
H16: at (-2.074, 1.464, -0.449)
H17: at (-0.731, -1.276, -0.772)
H18: at (-0.393, -1.045, 1.500)
H19: at (0.338, 1.456, 0.192)
H20: at (1.525, -1.375, 0.151)
H21: at (2.615, 1.168, 1.450)
H22: at (2.873, -0.482, 2.050)
H23: at (4.218, -1.009, 0.000)
H24: at (4.585, 0.724, -0.028)
H25: at (2.647, -0.498, -1.886)
H26: at (2.464, 1.158, -1.275)

Bonds of each atom but hydrogen, with their lengths:
C1: C2 1.502, H12 1.091, H13 1.086, H14 1.090
C2: C1 1.502, O3 1.213, C4 1.516
O3: C2 1.213
C4: C2 1.516, C5 1.509, H15 1.088, H16 1.090
C5: C4 1.509, N6 1.475, C7 1.475, H17 1.085
N6: C5 1.475, C7 1.476, H18 1.016
C7: C5 1.475, N6 1.476, C8 1.493, H19 1.085
C8: C7 1.493, C9 1.548, C11 1.547, H20 1.094
C9: C8 1.548, C10 1.545, H21 1.090, H22 1.088
C10: C9 1.545, C11 1.545, H23 1.089, H24 1.087
C11: C8 1.547, C10 1.545, H25 1.088, H26 1.090

Double bond: C2=O3

SMILES: CC(=O)C[C@@H]1N[C@H]1C1CCC1

---

C1: at (0.033, -2.687, -1.504)
C2: at (-0.766, -1.476, -1.115)
O3: at (-1.848, -1.568, -0.539)
N4: at (-0.215, -0.280, -1.424)
C5: at (-0.843, 0.953, -0.988)
C6: at (-0.573, 1.287, 0.475)
O7: at (-0.954, 0.273, 1.349)
S8: at (1.214, 1.724, 0.622)
C9: at (1.327, 1.513, 2.392)
O10: at (2.025, 0.637, 0.004)
H11: at (0.809, -2.460, -2.230)
H12: at (-0.643, -3.438, -1.901)
H13: at (0.494, -3.092, -0.604)
H14: at (0.787, -0.249, -1.537)
H15: at (-0.490, 1.765, -1.621)
H16: at (-1.918, 0.848, -1.128)
H17: at (-1.074, 2.229, 0.730)
H18: at (-1.426, -0.413, 0.843)
H19: at (1.061, 0.488, 2.633)
H20: at (0.648, 2.211, 2.879)
H21: at (2.356, 1.733, 2.665)

Bonds of each atom but hydrogen, with their lengths:
C1: C2 1.502, H11 1.087, H12 1.086, H13 1.089
C2: C1 1.502, O3 1.229, N4 1.353
O3: C2 1.229
N4: C2 1.353, C5 1.451, H14 1.009
C5: N4 1.451, C6 1.525, H15 1.088, H16 1.089
C6: C5 1.525, O7 1.392, S8 1.846, H17 1.097
O7: C6 1.392, H18 0.974
S8: C6 1.846, C9 1.786, O10 1.490
C9: S8 1.786, H19 1.086, H20 1.089, H21 1.087
O10: S8 1.490

Double bonds: C2=O3, S8=O10

SMILES: CC(=O)NC[C@@H](O)[S@@](C)=O

---

C1: at (1.841, 1.292, -1.343)
C2: at (0.824, 0.431, -1.428)
C3: at (0.045, -0.009, -0.267)
C4: at (-1.010, -0.907, -0.405)
C5: at (-1.690, -1.270, 0.746)
N6: at (-1.370, -0.795, 1.951)
C7: at (-0.349, 0.053, 1.956)
Cl8: at (0.086, 0.685, 3.503)
N9: at (0.377, 0.477, 0.940)
H10: at (2.130, 1.704, -0.387)
H11: at (2.390, 1.590, -2.224)
H12: at (0.530, 0.016, -2.384)
H13: at (-1.285, -1.304, -1.370)
H14: at (-2.519, -1.964, 0.713)

Bonds of each atom but hydrogen, with their lengths:
C1: C2 1.335, H10 1.080, H11 1.080
C2: C1 1.335, C3 1.466, H12 1.083
C3: C2 1.466, C4 1.392, N9 1.343
C4: C3 1.392, C5 1.385, H13 1.079
C5: C4 1.385, N6 1.334, H14 1.082
N6: C5 1.334, C7 1.327
C7: N6 1.327, Cl8 1.727, N9 1.319
Cl8: C7 1.727
N9: C3 1.343, C7 1.319

Double bond: C1=C2
Aromatic bonds: C3:C4, C3:N9, C4:C5, C5:N6, N6:C7, C7:N9

SMILES: C=Cc1ccnc(Cl)n1

---

C1: at (1.428, 1.550, -1.581)
C2: at (0.194, 1.887, -0.754)
C3: at (-1.003, 1.137, -1.255)
O4: at (-2.133, 1.017, -0.388)
C5: at (-1.411, -0.170, -0.711)
C6: at (-0.670, -0.836, 0.388)
C7: at (0.077, -1.983, 0.133)
C8: at (0.778, -2.574, 1.176)
N9: at (0.774, -2.113, 2.430)
C10: at (0.042, -1.022, 2.665)
C11: at (-0.690, -0.352, 1.691)
H12: at (2.293, 2.112, -1.235)
H13: at (1.275, 1.786, -2.634)
H14: at (1.664, 0.489, -1.504)
H15: at (-0.018, 2.956, -0.806)
H16: at (0.360, 1.642, 0.294)
H17: at (-1.275, 1.332, -2.289)
H18: at (-1.941, -0.843, -1.377)
H19: at (0.118, -2.411, -0.860)
H20: at (1.372, -3.462, 0.998)
H21: at (0.039, -0.664, 3.687)
H22: at (-1.273, 0.525, 1.934)

Bonds of each atom but hydrogen, with their lengths:
C1: C2 1.523, H12 1.088, H13 1.090, H14 1.090
C2: C1 1.523, C3 1.499, H15 1.091, H16 1.089
C3: C2 1.499, O4 1.429, C5 1.473, H17 1.087
O4: C3 1.429, C5 1.426
C5: C3 1.473, O4 1.426, C6 1.483, H18 1.085
C6: C5 1.483, C7 1.392, C11 1.390
C7: C6 1.392, C8 1.389, H19 1.082
C8: C7 1.389, N9 1.336, H20 1.083
N9: C8 1.336, C10 1.335
C10: N9 1.335, C11 1.390, H21 1.083
C11: C6 1.390, C10 1.390, H22 1.081

Aromatic bonds: C6:C7, C6:C11, C7:C8, C8:N9, N9:C10, C10:C11

SMILES: CC[C@@H]1O[C@@H]1c1ccncc1

---

N1: at (2.316, -1.419, 1.319)
C2: at (1.275, -1.303, 0.831)
C3: at (-0.046, -1.143, 0.224)
C4: at (-0.676, 0.197, 0.574)
O5: at (0.134, 1.289, 0.123)
C6: at (0.037, 1.571, -1.182)
O7: at (-0.657, 0.990, -1.970)
H8: at (-0.694, -1.943, 0.584)
H9: at (0.038, -1.243, -0.856)
H10: at (-0.749, 0.326, 1.649)
H11: at (-1.662, 0.261, 0.120)
H12: at (0.688, 2.416, -1.419)

Bonds of each atom but hydrogen, with their lengths:
N1: C2 1.156
C2: N1 1.156, C3 1.463
C3: C2 1.463, C4 1.522, H8 1.091, H9 1.088
C4: C3 1.522, O5 1.432, H10 1.085, H11 1.087
O5: C4 1.432, C6 1.339
C6: O5 1.339, O7 1.200, H12 1.093
O7: C6 1.200

Double bond: C6=O7
Triple bond: N1#C2

SMILES: N#CCCOC=O